**Computed enthalpies of isomers (isolated molecules, 298.15 K, ±0.015 eV)**

C20H17ClN2S

isomer: relative enthalpy (eV)
Clc1cc2ccccc2nc1CCc1ccc2c(n1)[C@@H]1CS[C@@H]1C2: 0.000
Clc1cc2ccccc2nc1CCc1ccc2c(n1)[C@@H]1CS[C@H]1C2: 0.995

C16H20

C=C(C)[C@@H]1CCC=C[C@H]1c1ccc(C)cc1: 0.000
C=C(C)[C@@H]1CCC=C[C@@H]1c1ccc(C)cc1: 0.040

C7H10F2S2

FC(F)[C@H]1C[C@@H]2SCS[C@@H]2C1: 0.000
C=C[C@@H](S/C=C\SC)C(F)F: 1.556